Computed tautomers (isolated molecules, 298.15 K, from a machine-learned potential, ±0.7 kcal/mol)

tautomer A                 tautomer B               ΔH (A to B) (kcal/mol)  ΔG (A to B) (kcal/mol)
CC(C)C1=COC(=Cc2ccccc2)N1  CC(C)c1coc(Cc2ccccc2)n1  -19.8                   -19.8